**Conformers of O=C(O)C/C=C\C=C/c1ccc([N+](=O)[O-])cc1 (calculated, gas phase, atoms numbered as in the SMILES, hydrogens last, ±0.004 eV)**

conformer  shape                                                                                      energy above the lowest (eV)
1          O1-C2-O3-H18 0°; O1-C2-C4-C5 7°; C2-C4-C5-C6 142°; C5-C6-C7-C8 -171°; C7-C8-C9-C10 37°     0.000
2          O1-C2-O3-H18 0°; O1-C2-C4-C5 -11°; C2-C4-C5-C6 -141°; C5-C6-C7-C8 -171°; C7-C8-C9-C10 39°  0.003
3          O1-C2-O3-H18 -1°; O1-C2-C4-C5 107°; C2-C4-C5-C6 -81°; C5-C6-C7-C8 174°; C7-C8-C9-C10 141°  0.015
4          O1-C2-O3-H18 0°; O1-C2-C4-C5 -121°; C2-C4-C5-C6 115°; C5-C6-C7-C8 -173°; C7-C8-C9-C10 40°  0.018
5          O1-C2-O3-H18 1°; O1-C2-C4-C5 -6°; C2-C4-C5-C6 -119°; C5-C6-C7-C8 57°; C7-C8-C9-C10 -136°   0.042